Conformers, computed (isolated molecules, atoms numbered as in the SMILES, hydrogens last, ±0.4 kJ/mol)

COC(=O)c1ccc(N(C)C)c(Cl)c1:

conformer,shape,relative energy (kJ/mol)
1,C1-O2-C3-O4 0°; O2-C3-C5-C6 -179°; C7-C8-N9-C10 17°,0.0
2,C1-O2-C3-O4 0°; O2-C3-C5-C6 0°; C7-C8-N9-C10 -115°,0.4
3,C1-O2-C3-O4 0°; O2-C3-C5-C6 -180°; C7-C8-N9-C10 113°,15.3
4,C1-O2-C3-O4 0°; O2-C3-C5-C6 0°; C7-C8-N9-C10 113°,15.5

Sc1ccccc1S:

conformer,shape,relative energy (kJ/mol)
1,H9-S1-C2-C3 145°; C6-C7-S8-H14 142°,0.0
2,H9-S1-C2-C3 140°; C6-C7-S8-H14 -7°,1.2

OCCC[SiH2]Cl:

conformer,shape,relative energy (kJ/mol)
1,H7-O1-C2-C3 74°; O1-C2-C3-C4 58°; C2-C3-C4-Si5 -53°; C3-C4-Si5-Cl6 -159°,0.0
2,H7-O1-C2-C3 -63°; O1-C2-C3-C4 -59°; C2-C3-C4-Si5 62°; C3-C4-Si5-Cl6 42°,3.3
3,H7-O1-C2-C3 179°; O1-C2-C3-C4 -61°; C2-C3-C4-Si5 179°; C3-C4-Si5-Cl6 62°,4.9
4,H7-O1-C2-C3 70°; O1-C2-C3-C4 60°; C2-C3-C4-Si5 -177°; C3-C4-Si5-Cl6 -61°,6.2
5,H7-O1-C2-C3 -67°; O1-C2-C3-C4 -60°; C2-C3-C4-Si5 179°; C3-C4-Si5-Cl6 -60°,6.3

CC(=O)N/C=C/[C@@H]1C[C@@H]1[N+](=O)[O-]:

conformer,shape,relative energy (kJ/mol)
1,C1-C2-N4-C5 -178°; C2-N4-C5-C6 -179°; C5-C6-C7-C8 -152°; C8-C9-N10-O11 163°,0.0
2,C1-C2-N4-C5 -2°; C2-N4-C5-C6 -175°; C5-C6-C7-C8 -7°; C8-C9-N10-O11 -7°,11.0
3,C1-C2-N4-C5 -179°; C2-N4-C5-C6 -4°; C5-C6-C7-C8 -155°; C8-C9-N10-O11 -16°,11.8
4,C1-C2-N4-C5 3°; C2-N4-C5-C6 170°; C5-C6-C7-C8 120°; C8-C9-N10-O11 -3°,12.9
5,C1-C2-N4-C5 3°; C2-N4-C5-C6 27°; C5-C6-C7-C8 -159°; C8-C9-N10-O11 -17°,18.7

CC(=O)N/C=C/[C@@H]1C[C@H]1[N+](=O)[O-]:

conformer,shape,relative energy (kJ/mol)
1,C1-C2-N4-C5 -179°; C2-N4-C5-C6 -179°; C5-C6-C7-C8 -26°; C8-C9-N10-O11 -149°,0.0
2,C1-C2-N4-C5 178°; C2-N4-C5-C6 -177°; C5-C6-C7-C8 -23°; C8-C9-N10-O11 32°,0.1
3,C1-C2-N4-C5 -179°; C2-N4-C5-C6 -180°; C5-C6-C7-C8 -26°; C8-C9-N10-O11 -150°,0.3
4,C1-C2-N4-C5 1°; C2-N4-C5-C6 179°; C5-C6-C7-C8 -29°; C8-C9-N10-O11 -148°,7.9
5,C1-C2-N4-C5 0°; C2-N4-C5-C6 179°; C5-C6-C7-C8 106°; C8-C9-N10-O11 32°,9.9

CC(=O)N/C=C\[C@@H]1C[C@@H]1[N+](=O)[O-]:

conformer,shape,relative energy (kJ/mol)
1,C1-C2-N4-C5 175°; C2-N4-C5-C6 -176°; C5-C6-C7-C8 137°; C8-C9-N10-O11 174°,0.0
2,C1-C2-N4-C5 171°; C2-N4-C5-C6 -179°; C5-C6-C7-C8 140°; C8-C9-N10-O11 -7°,0.2
3,C1-C2-N4-C5 178°; C2-N4-C5-C6 -179°; C5-C6-C7-C8 -62°; C8-C9-N10-O11 165°,5.4
4,C1-C2-N4-C5 -1°; C2-N4-C5-C6 175°; C5-C6-C7-C8 175°; C8-C9-N10-O11 165°,7.2
5,C1-C2-N4-C5 -171°; C2-N4-C5-C6 -170°; C5-C6-C7-C8 -1°; C8-C9-N10-O11 -16°; hydrogen bond N4-H···O11 2.06 Å,8.4